Isomers (computed, gas phase, 298.15 K)

**C16H17ClN2O2S2 (±1.4 kJ/mol)**

| isomer | ΔH relative to the lowest isomer listed (kJ/mol) |
| --- | --- |
| O=C(Nc1ccns1)[C@H]1C[C@H](CSc2ccccc2)OC[C@H]1Cl | 0.0 |
| O=C(Nc1ccns1)[C@H]1C[C@@H](CSc2ccccc2)OC[C@H]1Cl | 1.0 |
| O=C(Nc1ccns1)[C@H]1C[C@@H](CSc2ccccc2)OC[C@@H]1Cl | 11.0 |
| O=C(Nc1ccns1)[C@H]1C[C@H](CSc2ccccc2)OC[C@@H]1Cl | 13.1 |

**C19H29NOS3 (±1.4 kJ/mol)**

| isomer | ΔH relative to the lowest isomer listed (kJ/mol) |
| --- | --- |
| COc1cccc(CS[C@H]2CNC[C@@H](SC)[C@H]3SCCCC[C@@H]32)c1 | 0.0 |
| COc1cccc(CS[C@H]2CNC[C@H](SC)[C@H]3SCCCC[C@H]32)c1 | 10.1 |
| COc1cccc(CS[C@H]2CNC[C@@H](SC)[C@H]3SCCCC[C@H]32)c1 | 11.5 |
| COc1cccc(CS[C@H]2CNC[C@H](SC)[C@@H]3SCCCC[C@@H]32)c1 | 17.2 |

**C10H17N (±2 kJ/mol)**

| isomer | ΔH relative to the lowest isomer listed (kJ/mol) |
| --- | --- |
| Cc1cc(C(C)(C)C)c(C)[nH]1 | 0.0 |
| C1C[C@H]2C[C@H]3CC[C@H]3[C@@H]2CN1 | 99.0 |

**C7H13NOS (±0.8 kJ/mol)**

| isomer | ΔH relative to the lowest isomer listed (kJ/mol) |
| --- | --- |
| CN(C)[C@H]1C=C([S@](C)=O)C1 | 0.0 |
| CN(C)[C@H]1C=C([S@@](C)=O)C1 | 1.0 |

**C8H6N2O2 (±2 kJ/mol)**

| isomer | ΔH relative to the lowest isomer listed (kJ/mol) |
| --- | --- |
| COC(=O)c1cncc(C#N)c1 | 0.0 |
| COC(=O)c1ncccc1C#N | 20.1 |

**C11H12O (±0.9 kJ/mol)**

| isomer | ΔH relative to the lowest isomer listed (kJ/mol) |
| --- | --- |
| C=C[C@H]1O[C@@H]1c1ccc(C)cc1 | 0.0 |
| C=C[C@H]1O[C@H]1c1ccc(C)cc1 | 1.8 |